Computed bond strengths (isolated molecules, 298.15 K, ±0.03 eV):

CCOCP(C)c1cc(C=O)[nH]c1S:

bond: radicals formed | bond dissociation enthalpy (eV)
C-P: [CH2]OCC + C[P]c1cc(C=O)[nH]c1S | 2.825
C-P: CCOC[P]c1cc(C=O)[nH]c1S + methyl radical, [CH3] | 3.118
S-H: CCOCP(C)c1cc(C=O)[nH]c1[S] + hydrogen atom, [H] | 3.175
C-O: ethyl radical, [CH2]C + CP(C[O])c1cc(C=O)[nH]c1S | 3.323
C-O: CC[O] + [CH2]P(C)c1cc(C=O)[nH]c1S | 3.451
C-C: methyl radical, [CH3] + [CH2]OCP(C)c1cc(C=O)[nH]c1S | 3.812
N-H: CCOCP(C)C1=C(S)[N]C(C=O)=C1 + hydrogen atom, [H] | 3.988
C-H: CCOCP(C)c1cc([C]=O)[nH]c1S + hydrogen atom, [H] | 3.999
C-H: CCO[CH]P(C)c1cc(C=O)[nH]c1S + hydrogen atom, [H] | 4.001
C-S: CCOCP(C)c1[c][nH]c(C=O)c1 + sulfanyl radical, [SH] | 4.120
C-H: C[CH]OCP(C)c1cc(C=O)[nH]c1S + hydrogen atom, [H] | 4.135
C-H: [CH2]P(COCC)c1cc(C=O)[nH]c1S + hydrogen atom, [H] | 4.204
C-P: CCOC[P]C + O=Cc1c[c]c(S)[nH]1 | 4.207
C-H: [CH2]COCP(C)c1cc(C=O)[nH]c1S + hydrogen atom, [H] | 4.464
C-C: CCOCP(C)c1c[c][nH]c1S + formyl radical, [CH]=O | 4.800
C-H: CCOCP(C)c1[c]c(C=O)[nH]c1S + hydrogen atom, [H] | 5.181

CC(=O)C(C)CCCc1ccccc1:

C-C: [CH2]CC(C)C(C)=O + benzyl radical, [CH2]c1ccccc1 | 3.381
C-C: CC(=O)[CH]CCCc1ccccc1 + methyl radical, [CH3] | 3.462
C-C: C[CH]C(C)=O + [CH2]CCc1ccccc1 | 3.478
C-C: acetyl radical, C[C]=O + C[CH]CCCc1ccccc1 | 3.551
C-C: methyl radical, [CH3] + CC([C]=O)CCCc1ccccc1 | 3.649
C-H: CC(=O)C(C)CC[CH]c1ccccc1 + hydrogen atom, [H] | 3.767
C-H: C[C](CCCc1ccccc1)C(C)=O + hydrogen atom, [H] | 3.825
C-C: [CH2]C(C)C(C)=O + [CH2]Cc1ccccc1 | 3.948
C-H: [CH2]C(=O)C(C)CCCc1ccccc1 + hydrogen atom, [H] | 4.178
C-H: CC(=O)C(C)[CH]CCc1ccccc1 + hydrogen atom, [H] | 4.210
C-H: CC(=O)C(C)C[CH]Cc1ccccc1 + hydrogen atom, [H] | 4.266
C-H: [CH2]C(CCCc1ccccc1)C(C)=O + hydrogen atom, [H] | 4.393
C-C: [CH2]CCC(C)C(C)=O + phenyl radical, [c]1ccccc1 | 4.471
C-H: CC(=O)C(C)CCCc1[c]cccc1 + hydrogen atom, [H] | 4.877
C-H: CC(=O)C(C)CCCc1c[c]ccc1 + hydrogen atom, [H] | 4.877
C-H: CC(=O)C(C)CCCc1cc[c]cc1 + hydrogen atom, [H] | 4.898